# Isomers, calculated (gas phase, 298.15 K)

## C11H11NO5S (±0.03 eV)

isomer: relative enthalpy (eV)
O=C(O)CCSC(=O)Cc1ccc([N+](=O)[O-])cc1: 0.000
COC(=O)COC(=S)Cc1ccc([N+](=O)[O-])cc1: 1.150

## C15H15N5OS (±0.014 eV)

N#Cc1ccc2nnccc2c1CN[C@H]1C[C@@H]2NCO[C@@H]2S1: 0.000
N#Cc1ccc2nnccc2c1CN[C@H]1C[C@H]2NCO[C@H]2S1: 0.079
N#Cc1ccc2nnccc2c1CN[C@H]1C[C@H]2NCO[C@@H]2S1: 0.685
N#Cc1ccc2nnccc2c1CN[C@H]1C[C@@H]2NCO[C@H]2S1: 0.738

## C6H11NO2 (±0.008 eV)

NCCO/C=C/[C@H]1CO1: 0.000
NCCO/C=C\[C@H]1CO1: 0.034